# Effects of one substituent (computed, gas phase, 298.15 K, ±0.02 eV)

## Addition of bromine to the C=C bond with BrBr

substituent,molecule,product,reaction enthalpy (eV)
acetyl,C=CC(OC(=O)CC(C)=O)c1ccc(Cl)cc1,CC(=O)CC(=O)OC(c1ccc(Cl)cc1)C(Br)CBr,-1.197
2-hydroxyethyl,C=CC(OC(=O)CCCO)c1ccc(Cl)cc1,O=C(CCCO)OC(c1ccc(Cl)cc1)C(Br)CBr,-1.199
trifluoromethyl,C=CC(OC(=O)CC(F)(F)F)c1ccc(Cl)cc1,O=C(CC(F)(F)F)OC(c1ccc(Cl)cc1)C(Br)CBr,-1.258
ethynyl,C#CCC(=O)OC(C=C)c1ccc(Cl)cc1,C#CCC(=O)OC(c1ccc(Cl)cc1)C(Br)CBr,-1.251
methyl,C=CC(OC(=O)CC)c1ccc(Cl)cc1,CCC(=O)OC(c1ccc(Cl)cc1)C(Br)CBr,-1.272

## Bond dissociation enthalpy

substituent,molecule,product,bond dissociation enthalpy (eV)
isopropyl,CC(C)CCc1cccc(Cl)c1,CC(C)CCc1[c]c(Cl)ccc1 + [H],4.949
tert-butyl,CC(C)(C)CCc1cccc(Cl)c1,CC(C)(C)CCc1[c]c(Cl)ccc1 + [H],4.956
mercapto,SCCc1cccc(Cl)c1,SCCc1[c]c(Cl)ccc1 + [H],4.952
cyano,N#CCCc1cccc(Cl)c1,N#CCCc1[c]c(Cl)ccc1 + [H],4.955
ethynyl,C#CCCc1cccc(Cl)c1,C#CCCc1[c]c(Cl)ccc1 + [H],4.956

## Deprotonation enthalpy

substituent,molecule,product,deprotonation enthalpy (eV)
methylthio,CSCC(=O)OCN(C)C,CS[CH-]C(=O)OCN(C)C,15.559
hydroxy,CN(C)COC(=O)CO,CN(C)COC(=O)[CH-]O,16.134
fluoro,CN(C)COC(=O)CF,CN(C)COC(=O)[CH-]F,15.904
nitro,CN(C)COC(=O)C[N+](=O)[O-],CN(C)COC(=O)[CH-][N+](=O)[O-],14.586
cyclopropyl,CN(C)COC(=O)CC1CC1,CN(C)COC(=O)[CH-]C1CC1,15.905